Calculated reaction enthalpies from bond strengths (isolated molecules, 298.15 K, bond dissociation enthalpies in kcal/mol, from a machine-learned potential, ±0.5 kcal/mol)

NCc1cc(F)ccn1 + CCl -> C + NCc1nccc(F)c1Cl
Broken: H-C in NCc1cc(F)ccn1 115.7, C-Cl in CCl 83.6
Formed: H-C in C 104.7, C-Cl in NCc1nccc(F)c1Cl 96.4
ΔH = 199.3 - 201.1 = -1.8 kcal/mol

NCc1cc(N)ccn1 + S -> Nc1ccnc(S)c1 + CN
Broken: C-C in NCc1cc(N)ccn1 92.5, S-H in S 90.9
Formed: C-S in Nc1ccnc(S)c1 85.2, C-H in CN 92.7
ΔH = 183.4 - 177.9 = 5.5 kcal/mol

NCc1cc([N+](=O)[O-])ccn1 + ClCl -> NCc1cc([N+](=O)[O-])c(Cl)cn1 + Cl
Broken: C-H in NCc1cc([N+](=O)[O-])ccn1 116.5, Cl-Cl in ClCl 57.8
Formed: C-Cl in NCc1cc([N+](=O)[O-])c(Cl)cn1 93.6, H-Cl in Cl 103.0
ΔH = 174.3 - 196.6 = -22.3 kcal/mol